**Enthalpies of isomers (computed, gas phase, 298.15 K, ±1.2 kJ/mol)**

C10H17NO

| isomer | relative enthalpy (kJ/mol) |
| --- | --- |
| O=C[C@@H]1CN[C@H]2CCCC[C@@H]2C1 | 0.0 |
| O=C[C@@H]1CN[C@@H]2CCCC[C@H]2C1 | 3.6 |
| O=C[C@@H]1CN[C@@H]2CCCC[C@@H]2C1 | 17.8 |
| O=C[C@@H]1CN[C@H]2CCCC[C@H]2C1 | 33.2 |

C15H17NO2S

| isomer | relative enthalpy (kJ/mol) |
| --- | --- |
| C#C[C@@H]1CCCS[C@H]1C(=O)c1ccc(NO)c(C)c1 | 0.0 |
| C#C[C@@H]1CCCS[C@@H]1C(=O)c1ccc(NO)c(C)c1 | 0.1 |

C16H25N3O2S

| isomer | relative enthalpy (kJ/mol) |
| --- | --- |
| N#CN[C@@H]1CC[C@H](/C=N/[C@@H]2CCCCSC2)COC[C@@H]1C=O | 0.0 |
| N#CN[C@@H]1CC[C@@H](/C=N/[C@@H]2CCCCSC2)COC[C@H]1C=O | 9.1 |
| N#CN[C@@H]1CC[C@H](/C=N/[C@@H]2CCCCSC2)COC[C@H]1C=O | 11.5 |
| N#CN[C@@H]1CC[C@@H](/C=N\[C@@H]2CCCCSC2)COC[C@H]1C=O | 21.0 |

C12H17N5O3S

| isomer | relative enthalpy (kJ/mol) |
| --- | --- |
| Cc1nnncc1NS(=O)(=O)[C@@H]1CO[C@H](C#CN(C)C)C1 | 0.0 |
| Cc1nnncc1NS(=O)(=O)[C@@H]1CO[C@@H](C#CN(C)C)C1 | 0.2 |

C11H18F2N2O2S2

| isomer | relative enthalpy (kJ/mol) |
| --- | --- |
| NC[C@@H]1CCSCS[C@@]2(C(=O)O)N[C@@H](C(F)F)C[C@@H]12 | 0.0 |
| NC[C@@H]1CCSCS[C@]2(C(=O)O)N[C@@H](C(F)F)C[C@H]12 | 1.9 |
| NC[C@@H]1CCSCS[C@@]2(C(=O)O)N[C@@H](C(F)F)C[C@H]12 | 7.7 |
| NC[C@@H]1CCSCS[C@@]2(C(=O)O)N[C@H](C(F)F)C[C@H]12 | 20.3 |

C12H16O

| isomer | relative enthalpy (kJ/mol) |
| --- | --- |
| CC/C=C/Cc1ccc(OC)cc1 | 0.0 |
| CC/C=C\Cc1ccc(OC)cc1 | 5.3 |

C14H14F3N3O4

| isomer | relative enthalpy (kJ/mol) |
| --- | --- |
| CC(=O)[C@@](O)(C=O)[C@H](CCO)NC#Cc1cnnc(C(F)(F)F)c1 | 0.0 |
| CC(=O)[C@@](O)(C=O)[C@@H](CCO)NC#Cc1cnnc(C(F)(F)F)c1 | 0.3 |

C8H16P2

| isomer | relative enthalpy (kJ/mol) |
| --- | --- |
| C=C(/C=C/P(C)C)P(C)C | 0.0 |
| C=C(/C=C\P(C)C)P(C)C | 12.9 |